Computed bonds broken and formed (isolated molecules, 298.15 K, bond dissociation enthalpies in kJ/mol, from a machine-learned potential, ±2 kJ/mol)

CC(Br)CCN(C)C + hydrogen peroxide, OO → CN(C)CCC(O)Br + methanol, CO; broken C-C in CC(Br)CCN(C)C 377.5, O-O in hydrogen peroxide, OO 209.5; formed C-O in CN(C)CCC(O)Br 412.1, C-O in methanol, CO 384.1; ΔH 587.0 - 796.2 = -209.2 kJ/mol

CC(C#N)CCBr + methane, C → bromomethane, CBr + CCC(C)C#N; broken Br-C in CC(C#N)CCBr 298.7, C-H in methane, C 438.0; formed Br-C in bromomethane, CBr 293.5, C-H in CCC(C)C#N 426.2; ΔH 736.7 - 719.7 = 17.0 kJ/mol